# Computed bond lengths and angles (isolated molecules, atoms numbered as in the SMILES, hydrogens last)

## Fc1ncc2c(n1)SCCC2

| bond | length (Å) |
| --- | --- |
| F1-C2 | 1.322 |
| C2:N3 | 1.316 |
| N3:C4 | 1.336 |
| C4:C5 | 1.387 |
| C5:C6 | 1.401 |
| C6:N7 | 1.338 |
| C6-S8 | 1.744 |
| S8-C9 | 1.812 |
| C9-C10 | 1.518 |
| C10-C11 | 1.521 |
| N7:C2 | 1.313 |
| C11-C5 | 1.504 |

| angle | value (degrees) |
| --- | --- |
| F1-C2-N3 | 115.4 |
| F1-C2-N7 | 115.1 |
| N3-C2-N7 | 129.5 |
| C2-N3-C4 | 113.7 |
| N3-C4-C5 | 124.3 |
| C4-C5-C6 | 114.8 |
| C4-C5-C11 | 121.4 |
| C6-C5-C11 | 123.8 |
| C5-C6-N7 | 122.1 |
| C5-C6-S8 | 125.0 |
| N7-C6-S8 | 113.0 |
| C6-N7-C2 | 115.5 |
| C6-S8-C9 | 101.9 |
| S8-C9-C10 | 113.1 |

## CC(=O)c1ccc(CN)cn1

| bond | length (Å) |
| --- | --- |
| C1-C2 | 1.501 |
| C2=O3 | 1.214 |
| C2-C4 | 1.502 |
| C4:C5 | 1.390 |
| C5:C6 | 1.387 |
| C6:C7 | 1.390 |
| C7-C8 | 1.505 |
| C8-N9 | 1.461 |
| C7:C10 | 1.397 |
| C10:N11 | 1.331 |
| N11:C4 | 1.339 |

| angle | value (degrees) |
| --- | --- |
| C1-C2-O3 | 122.5 |
| C1-C2-C4 | 117.6 |
| O3-C2-C4 | 119.9 |
| C2-C4-C5 | 119.5 |
| C2-C4-N11 | 117.2 |
| C5-C4-N11 | 123.3 |
| C4-C5-C6 | 118.3 |
| C5-C6-C7 | 119.4 |
| C6-C7-C8 | 121.8 |
| C6-C7-C10 | 117.6 |
| C8-C7-C10 | 120.6 |
| C7-C8-N9 | 110.6 |
| C7-C10-N11 | 123.8 |
| C10-N11-C4 | 117.6 |

## O=[N+]([O-])c1ccc([C@@H]2C[C@@H]2/C=C\B(O)O)cc1

| bond | length (Å) |
| --- | --- |
| O1=N2 | 1.222 |
| N2-O3 | 1.222 |
| N2-C4 | 1.467 |
| C4:C5 | 1.388 |
| C5:C6 | 1.386 |
| C6:C7 | 1.398 |
| C7-C8 | 1.489 |
| C8-C9 | 1.492 |
| C9-C10 | 1.513 |
| C10-C11 | 1.469 |
| C11=C12 | 1.345 |
| C12-B13 | 1.556 |
| B13-O14 | 1.365 |
| B13-O15 | 1.370 |
| C7:C16 | 1.394 |
| C16:C17 | 1.390 |
| C17:C4 | 1.385 |
| C10-C8 | 1.524 |

| angle | value (degrees) |
| --- | --- |
| O1-N2-O3 | 124.7 |
| O1-N2-C4 | 117.6 |
| O3-N2-C4 | 117.7 |
| N2-C4-C5 | 118.9 |
| N2-C4-C17 | 118.9 |
| C5-C4-C17 | 122.2 |
| C4-C5-C6 | 118.4 |
| C5-C6-C7 | 121.0 |
| C6-C7-C8 | 119.4 |
| C6-C7-C16 | 118.9 |
| C8-C7-C16 | 121.7 |
| C7-C8-C9 | 121.8 |
| C7-C8-C10 | 120.6 |
| C9-C8-C10 | 60.2 |

## O=[N+]([O-])c1ccc([C@@H]2C[C@H]2/C=C/B(O)O)cc1

| bond | length (Å) |
| --- | --- |
| O1=N2 | 1.223 |
| N2-O3 | 1.223 |
| N2-C4 | 1.465 |
| C4:C5 | 1.387 |
| C5:C6 | 1.386 |
| C6:C7 | 1.399 |
| C7-C8 | 1.478 |
| C8-C9 | 1.505 |
| C9-C10 | 1.493 |
| C10-C11 | 1.477 |
| C11=C12 | 1.341 |
| C12-B13 | 1.555 |
| B13-O14 | 1.362 |
| B13-O15 | 1.369 |
| C7:C16 | 1.397 |
| C16:C17 | 1.387 |
| C17:C4 | 1.385 |
| C10-C8 | 1.528 |

| angle | value (degrees) |
| --- | --- |
| O1-N2-O3 | 124.7 |
| O1-N2-C4 | 117.6 |
| O3-N2-C4 | 117.7 |
| N2-C4-C5 | 119.0 |
| N2-C4-C17 | 119.0 |
| C5-C4-C17 | 122.0 |
| C4-C5-C6 | 118.7 |
| C5-C6-C7 | 121.0 |
| C6-C7-C8 | 122.1 |
| C6-C7-C16 | 118.6 |
| C8-C7-C16 | 119.3 |
| C7-C8-C9 | 121.6 |
| C7-C8-C10 | 120.5 |
| C9-C8-C10 | 59.0 |

## CCC/C=C\CC(N)=O

| bond | length (Å) |
| --- | --- |
| C1-C2 | 1.522 |
| C2-C3 | 1.530 |
| C3-C4 | 1.499 |
| C4=C5 | 1.337 |
| C5-C6 | 1.499 |
| C6-C7 | 1.524 |
| C7-N8 | 1.357 |
| C7=O9 | 1.215 |

| angle | value (degrees) |
| --- | --- |
| C1-C2-C3 | 112.9 |
| C2-C3-C4 | 112.1 |
| C3-C4-C5 | 127.5 |
| C4-C5-C6 | 126.5 |
| C5-C6-C7 | 115.4 |
| C6-C7-N8 | 115.2 |
| C6-C7-O9 | 121.9 |
| N8-C7-O9 | 122.8 |

## C#CC/C=C\C=C/c1ccc(OC)cc1

| bond | length (Å) |
| --- | --- |
| C1#C2 | 1.205 |
| C2-C3 | 1.465 |
| C3-C4 | 1.504 |
| C4=C5 | 1.342 |
| C5-C6 | 1.454 |
| C6=C7 | 1.348 |
| C7-C8 | 1.467 |
| C8:C9 | 1.403 |
| C9:C10 | 1.381 |
| C10:C11 | 1.397 |
| C11-O12 | 1.359 |
| O12-C13 | 1.414 |
| C11:C14 | 1.391 |
| C14:C15 | 1.394 |
| C15:C8 | 1.394 |

| angle | value (degrees) |
| --- | --- |
| C1-C2-C3 | 178.8 |
| C2-C3-C4 | 111.8 |
| C3-C4-C5 | 126.0 |
| C4-C5-C6 | 125.9 |
| C5-C6-C7 | 125.8 |
| C6-C7-C8 | 127.7 |
| C7-C8-C9 | 119.3 |
| C7-C8-C15 | 123.0 |
| C9-C8-C15 | 117.6 |
| C8-C9-C10 | 121.5 |
| C9-C10-C11 | 120.0 |
| C10-C11-O12 | 115.8 |
| C10-C11-C14 | 119.7 |
| O12-C11-C14 | 124.5 |